Conformers of CCS(=O)(=O)[C@@H]1CCN[C@@H]2[C@H](NC)[C@H](S(C)(=O)=O)N[C@@H]21 (calculated, gas phase, atoms numbered as in the SMILES, hydrogens last, ±0.004 eV)

conformer: shape, relative energy (eV)
1: C1-C2-S3-O4 -176°; C2-S3-C6-C7 -58°; C10-C11-N12-C13 66°; C11-C14-S15-C16 -174°; S3 on C6 equatorial; C11 on C10 equatorial; N19 on C20 axial; hydrogen bond N9-H···O17 2.06 Å, 0.000
2: C1-C2-S3-O4 27°; C2-S3-C6-C7 45°; C10-C11-N12-C13 154°; C11-C14-S15-C16 -79°; S3 on C6 equatorial; C11 on C10 equatorial; N19 on C20 axial; hydrogen bond N12-H···O17 2.25 Å, 0.045
3: C1-C2-S3-O4 156°; C2-S3-C6-C7 43°; C10-C11-N12-C13 69°; C11-C14-S15-C16 -63°; S3 on C6 equatorial; C11 on C10 equatorial; N19 on C20 axial; hydrogen bond N12-H···O17 2.19 Å, 0.053
4: C1-C2-S3-O4 -42°; C2-S3-C6-C7 26°; C10-C11-N12-C13 68°; C11-C14-S15-C16 -63°; S3 on C6 equatorial; C11 on C10 equatorial; N19 on C20 axial; hydrogen bond N12-H···O17 2.20 Å, 0.057
5: C1-C2-S3-O4 -72°; C2-S3-C6-C7 39°; C10-C11-N12-C13 156°; C11-C14-S15-C16 -167°; S3 on C6 equatorial; C11 on C10 equatorial; N19 on C20 axial, 0.076